**Isomers (calculated, gas phase, 298.15 K)**

C9H10BN3O3 (±3 kJ/mol):

isomer	relative enthalpy (kJ/mol)
OB(O)c1nc(COc2ccccc2)n[nH]1	0
OB(O)c1[nH]nnc1COc1ccccc1	53
Nc1cnnc2cc(B(O)OCO)ccc12	64

C6H8O (±0.7 kJ/mol):

isomer	relative enthalpy (kJ/mol)
C=C/C=C/C=C/O	0
C=C/C=C/C=C\O	1
C=C/C=C\C=C\O	5
C=C/C=C\C=C/O	7

C9H9F3O (±2 kJ/mol):

isomer	relative enthalpy (kJ/mol)
C[C@H](O)c1ccc(C(F)(F)F)cc1	0
CCc1cccc(OC(F)(F)F)c1	5
COc1ccc(C)cc1C(F)(F)F	41
FC(F)(F)OC1=C[C@H]2C=CC[C@@H]1C2	117
FC(F)(F)[C@H]1CC[C@@H]1c1ccco1	117
C=C/C=C(\C(=O)CC=C)C(F)(F)F	184

C12H24BNO5S2 (±1.3 kJ/mol):

isomer	relative enthalpy (kJ/mol)
CO[C@H]1O[C@@](SC)(B(O)O)[C@H](NC(C)=O)[C@H](C(C)(C)C)S1	0
CO[C@H]1O[C@](SC)(B(O)O)[C@@H](NC(C)=O)[C@@H](C(C)(C)C)S1	6
CO[C@H]1O[C@](SC)(B(O)O)[C@@H](NC(C)=O)[C@H](C(C)(C)C)S1	13

C10H9NO4 (±1 kJ/mol):

isomer	relative enthalpy (kJ/mol)
O=C1O[C@H](c2ccccc2)C[C@H]1[N+](=O)[O-]	0
O=C1O[C@H](c2ccccc2)C[C@@H]1[N+](=O)[O-]	1

C10H9NO2S (±1 kJ/mol):

isomer	relative enthalpy (kJ/mol)
C=C/C=C(\C(N)=O)C(=O)c1cccs1	0
C=C/C=C(/C(N)=O)C(=O)c1cccs1	0

C7H13NO2S (±0.9 kJ/mol):

isomer	relative enthalpy (kJ/mol)
CN(C)CC(=O)/C=C/[S@](C)=O	0
CN(C)CC(=O)/C=C\[S@](C)=O	6

C6H10O2 (±0.8 kJ/mol):

isomer	relative enthalpy (kJ/mol)
OC/C=C/C=C/CO	0
OC/C=C\C=C\CO	7
OC/C=C\C=C/CO	14